# Calculated isomers (gas phase, 298.15 K, ±0.4 kcal/mol)

## C15H13FOS

isomer: ΔH relative to the lowest isomer listed (kcal/mol)
- C=C[C@@H](S/C=C/c1ccco1)c1ccc(F)cc1: 0.5
- C=C[C@@H](S/C=C\c1ccco1)c1ccc(F)cc1: 0.0

## C6H14O3S

- COCC[C@@H](CO)[S@](C)=O: 33.5
- C[S@@](=O)C[C@H](CO)CCO: 23.5
- CC(C)[C@@H](C)OS(C)(=O)=O: 0.0